**Geometry, calculated (isolated molecules, Å, at the energy minimum)**

27
C7H8F2N7OPS
C -3.530 0.741 -1.211
H 0.307 -2.283 0.933
C -4.108 -0.517 0.310
O 1.977 -0.232 1.295
H -3.577 1.384 -2.072
H 0.107 0.073 2.684
H 4.058 -0.704 0.317
H 1.382 1.719 -1.127
H -0.484 1.244 0.048
N 3.513 1.380 -2.228
N -2.392 0.492 -0.600
F -4.763 -1.269 1.147
C 3.152 0.732 -1.083
C -0.605 -1.985 0.416
N -4.632 0.134 -0.684
H -0.354 -1.385 -0.459
P -1.692 -1.079 1.594
N 1.876 1.008 -0.616
C 1.361 0.525 0.563
C 4.112 -0.104 -0.572
N 0.097 0.982 0.833
N -2.775 -0.351 0.428
C -0.621 0.391 1.938
H -1.268 1.137 2.400
S 5.438 -0.007 -1.611
N 4.703 1.088 -2.631
F -1.283 -3.114 -0.014

Structure: O=C(NC[P@](CF)n1ncnc1F)Nc1csnn1